Computed conformers of C#CC(=C\c1ccccc1)/C(=N\O)c1scnc1C#N (gas phase, atoms numbered as in the SMILES, hydrogens last, ±0.004 eV):

conformer	shape	energy above the lowest (eV)
1	C3-C4-C5-C6 -29°; C2-C3-C11-N12 -120°; C11-N12-O13-H28 177°; C3-C11-C14-S15 -159°	0.000
2	C3-C4-C5-C6 154°; C2-C3-C11-N12 -81°; C11-N12-O13-H28 179°; C3-C11-C14-S15 173°	0.026
3	C3-C4-C5-C6 -20°; C2-C3-C11-N12 60°; C11-N12-O13-H28 -178°; C3-C11-C14-S15 -161°	0.038